Rocket cut from different solids and heated, 1.5 ps at each temperature, calculated:

cut from,atoms,300 K,700 K,1100 K,1600 K,2200 K
copper,Cu48,loses its shape without heat,loses its shape without heat,loses its shape without heat,loses its shape without heat,loses its shape without heat
zinc sulfide,Zn11S11,loses its shape without heat,loses its shape without heat,loses its shape without heat,loses its shape without heat,loses its shape without heat
lithium fluoride,Li23F23,bends but holds,rearranges,loses its order,loses its order,loses its order
silver chloride,Ag22Cl22,loses its shape without heat,loses its shape without heat,loses its shape without heat,loses its shape without heat,loses its shape without heat
magnesium oxide,Mg20O20,loses its shape without heat,loses its shape without heat,loses its shape without heat,loses its shape without heat,loses its shape without heat
silicon carbide,C18H42Si18,holds its shape,holds its shape,holds its shape,holds its shape,holds its shape
calcium oxide,Ca20O20,loses its shape without heat,loses its shape without heat,loses its shape without heat,loses its shape without heat,loses its shape without heat
potassium bromide,K23Br23,bends but holds,bends but holds,bends but holds,loses its order,loses its order
gallium nitride,Ga12N12,loses its shape without heat,loses its shape without heat,loses its shape without heat,loses its shape without heat,loses its shape without heat
zinc oxide,Zn13O13,bends but holds,bends but holds,bends but holds,rearranges,loses its order and draws into a ball
table salt,Na20Cl20,loses its shape without heat,loses its shape without heat,loses its shape without heat,loses its shape without heat,loses its shape without heat
germanium,Ge31H44,holds its shape,holds its shape,holds its shape,holds its shape,holds its shape
diamond,C34H44,holds its shape,holds its shape,holds its shape,holds its shape,holds its shape
silver,Ag44,loses its shape without heat,loses its shape without heat,loses its shape without heat,loses its shape without heat,loses its shape without heat
silicon,H40Si46,holds its shape,holds its shape,holds its shape,holds its shape,holds its shape
copper chloride,Cu11Cl11,loses its shape without heat,loses its shape without heat,loses its shape without heat,loses its shape without heat,loses its shape without heat

* * *

Snowman cut from silver chloride, Ag15Cl15:

Root-mean-square spreads of the atoms along three axes (Å): as cut 4.5 × 1.9 × 1.7, relaxed 3.1 × 2.1 × 1.8

Energy released: 14.0 eV, ±2%

* * *

Starfish cut from silicon, H20Si16, heated, 1.5 ps at each temperature:

{"temperature (K)": "300", "bonds left from before heating": "100%", "pieces": "1", "outcome": "holds its shape"}
{"temperature (K)": "700", "bonds left from before heating": "100%", "pieces": "1", "outcome": "holds its shape"}
{"temperature (K)": "1100", "bonds left from before heating": "100%", "pieces": "1", "outcome": "holds its shape"}
{"temperature (K)": "1600", "bonds left from before heating": "100%", "pieces": "1", "outcome": "holds its shape"}
{"temperature (K)": "2200", "bonds left from before heating": "100%", "pieces": "1", "outcome": "holds its shape"}

Relaxed (Å):
Si (-5.35, -0.06, -0.08); Si (-3.92, -1.51, -1.23); Si (-4.11, 1.35, 1.31); Si (-2.65, -2.68, 0.32); Si (-2.17, -0.52, -2.43); Si (-2.74, 0.17, 2.80); Si (-2.84, 2.67, -0.14); Si (-0.96, -3.79, -0.83); Si (-1.32, -1.20, 1.56); Si (-1.31, 1.32, -1.26); Si (-0.40, -2.10, -2.38); Si (0.07, -2.77, 2.59); Si (0.06, 0.17, 0.24); Si (0.81, -3.98, 0.72); Si (1.37, -1.06, -1.26); Si (2.57, -2.77, -0.23); H (-6.12, 0.78, -1.02); H (-6.31, -0.87, 0.70); H (-4.69, -2.43, -2.10); H (-5.04, 2.21, 2.07); H (-3.42, -3.50, 1.29); H (-2.56, -0.17, -3.81); H (-1.98, 1.13, 3.63); H (-3.58, -0.67, 3.69); H (-2.09, 3.70, 0.61); H (-3.75, 3.35, -1.09); H (-1.34, -5.08, -1.47); H (-0.47, 2.13, -2.19); H (-0.06, -2.63, -3.72); H (1.20, -2.16, 3.33); H (-0.71, -3.62, 3.52); H (0.84, 1.05, 1.15); H (1.15, -5.38, 1.04); H (2.17, -0.13, -2.09); H (3.52, -2.27, 0.79); H (3.30, -3.57, -1.23)

* * *

Stick-man cut from calcium oxide, Ca17O17, heated, 1.5 ps at each temperature:

temperature (K)  bonds left from before heating  pieces  outcome
300              100%                            1       holds its shape
700              100%                            1       bends but holds
1100             100%                            1       holds its shape
1600             100%                            1       bends but holds
2200             93%                             1       bends but holds